# Conformers (calculated, gas phase, atoms numbered as in the SMILES, hydrogens last, ±0.4 kJ/mol)

## C=C(C)CC=S

{"conformer": "1", "shape": "C1-C2-C4-C5 108°; C2-C4-C5-S6 116°", "delta_e_kj_per_mol": 0.00}
{"conformer": "2", "shape": "C1-C2-C4-C5 -13°; C2-C4-C5-S6 118°", "delta_e_kj_per_mol": 2.10}
{"conformer": "3", "shape": "C1-C2-C4-C5 106°; C2-C4-C5-S6 -122°", "delta_e_kj_per_mol": 3.29}

## FC(F)(F)C/N=C\OC(F)(F)F

{"conformer": "1", "shape": "F1-C2-C5-N6 -61°; C2-C5-N6-C7 -180°; N6-C7-O8-C9 -180°; C7-O8-C9-F10 -60°", "delta_e_kj_per_mol": 0.00}
{"conformer": "2", "shape": "F1-C2-C5-N6 180°; C2-C5-N6-C7 -165°; N6-C7-O8-C9 174°; C7-O8-C9-F10 -60°", "delta_e_kj_per_mol": 0.35}

## O=CCN1c2[nH]nnc2C[C@@H]1COC(F)(F)F

{"conformer": "1", "shape": "O1-C2-C3-N4 -10°; C2-C3-N4-C5 64°; C10-C11-C12-O13 177°; C11-C12-O13-C14 -102°; C12-O13-C14-F15 175°; hydrogen bond N6-H···O1 2.19 Å", "delta_e_kj_per_mol": 0.00}
{"conformer": "2", "shape": "O1-C2-C3-N4 -10°; C2-C3-N4-C5 65°; C10-C11-C12-O13 66°; C11-C12-O13-C14 -179°; C12-O13-C14-F15 60°; hydrogen bond N6-H···O1 2.22 Å", "delta_e_kj_per_mol": 3.05}
{"conformer": "3", "shape": "O1-C2-C3-N4 -12°; C2-C3-N4-C5 64°; C10-C11-C12-O13 -57°; C11-C12-O13-C14 -175°; C12-O13-C14-F15 60°; hydrogen bond N6-H···O1 2.20 Å", "delta_e_kj_per_mol": 6.62}
{"conformer": "4", "shape": "O1-C2-C3-N4 -10°; C2-C3-N4-C5 65°; C10-C11-C12-O13 59°; C11-C12-O13-C14 71°; C12-O13-C14-F15 166°; hydrogen bond N6-H···O1 2.22 Å", "delta_e_kj_per_mol": 6.85}
{"conformer": "5", "shape": "O1-C2-C3-N4 -85°; C2-C3-N4-C5 78°; C10-C11-C12-O13 66°; C11-C12-O13-C14 -176°; C12-O13-C14-F15 61°; hydrogen bond N6-H···O1 2.29 Å", "delta_e_kj_per_mol": 11.00}

## C=C[C@@H](OC/C=C\OC(F)(F)F)S(C)(=O)=O

{"conformer": "1", "shape": "C1-C2-C3-O4 156°; C2-C3-O4-C5 -149°; C3-O4-C5-C6 71°; O4-C5-C6-C7 -118°; C6-C7-O8-C9 178°", "delta_e_kj_per_mol": 0.00}
{"conformer": "2", "shape": "C1-C2-C3-O4 161°; C2-C3-O4-C5 -149°; C3-O4-C5-C6 179°; O4-C5-C6-C7 -128°; C6-C7-O8-C9 168°", "delta_e_kj_per_mol": 2.59}
{"conformer": "3", "shape": "C1-C2-C3-O4 161°; C2-C3-O4-C5 -151°; C3-O4-C5-C6 172°; O4-C5-C6-C7 132°; C6-C7-O8-C9 -169°", "delta_e_kj_per_mol": 3.33}
{"conformer": "4", "shape": "C1-C2-C3-O4 133°; C2-C3-O4-C5 -70°; C3-O4-C5-C6 178°; O4-C5-C6-C7 127°; C6-C7-O8-C9 -171°", "delta_e_kj_per_mol": 6.83}

## N#Cc1ccccc1NN

{"conformer": "1", "shape": "C7-C8-N9-N10 -21°; C8-N9-N10-H16 142°", "delta_e_kj_per_mol": 0.00}
{"conformer": "2", "shape": "C7-C8-N9-N10 20°; C8-N9-N10-H16 -79°", "delta_e_kj_per_mol": 0.54}
{"conformer": "3", "shape": "C7-C8-N9-N10 -143°; C8-N9-N10-H16 32°", "delta_e_kj_per_mol": 7.58}
{"conformer": "4", "shape": "C7-C8-N9-N10 -137°; C8-N9-N10-H16 99°", "delta_e_kj_per_mol": 17.97}

## COc1nnc(C#N)c(Cc2c[nH]cc2SCC(=O)O)n1

{"conformer": "1", "shape": "C1-O2-C3-N4 -4°; C6-C9-C10-C11 77°; C9-C10-C11-C12 -92°; C14-C15-S16-C17 104°; C15-S16-C17-C18 -33°", "delta_e_kj_per_mol": 0.00}
{"conformer": "2", "shape": "C1-O2-C3-N4 179°; C6-C9-C10-C11 -116°; C9-C10-C11-C12 -115°; C14-C15-S16-C17 -102°; C15-S16-C17-C18 67°", "delta_e_kj_per_mol": 13.23}
{"conformer": "3", "shape": "C1-O2-C3-N4 1°; C6-C9-C10-C11 80°; C9-C10-C11-C12 -90°; C14-C15-S16-C17 -80°; C15-S16-C17-C18 -52°", "delta_e_kj_per_mol": 14.78}
{"conformer": "4", "shape": "C1-O2-C3-N4 0°; C6-C9-C10-C11 69°; C9-C10-C11-C12 50°; C14-C15-S16-C17 84°; C15-S16-C17-C18 64°", "delta_e_kj_per_mol": 15.67}
{"conformer": "5", "shape": "C1-O2-C3-N4 178°; C6-C9-C10-C11 -75°; C9-C10-C11-C12 102°; C14-C15-S16-C17 102°; C15-S16-C17-C18 -59°", "delta_e_kj_per_mol": 16.03}